Relaxed molecules, computed positions (Å). Atoms in no particular order

atom x y z
H1 0.008 -2.085 -0.141
H2 -0.266 -0.900 -1.433
H3 0.590 1.683 1.765
C4 -0.504 -1.158 -0.396
N5 -0.126 -0.127 0.550
C6 0.421 0.906 0.082
H7 -1.573 -1.344 -0.318
O8 0.815 1.930 0.860
H9 0.635 1.095 -0.969

Bonds of each atom but hydrogen, with their lengths:
C4: H1 1.089, H2 1.095, N5 1.449, H7 1.088
N5: C4 1.449, C6 1.259
C6: N5 1.259, O8 1.345, H9 1.089
O8: H3 0.965, C6 1.345

Double bond: N5=C6

SMILES: C/N=C/O

Atoms in the order of the SMILES: C4, N5, C6, O8

---

atom x y z
H1 2.401 2.215 3.069
H2 -1.281 -4.599 -2.886
N3 -1.578 -3.872 -3.509
H4 2.231 3.970 2.526
H5 -0.835 -3.154 -1.145
C6 0.622 0.284 2.412
H7 -0.533 -2.526 0.913
C8 -0.945 -2.306 -1.809
C9 0.150 0.694 0.099
C10 0.605 1.170 1.331
H11 0.923 0.636 3.387
H12 -1.786 -4.106 -4.462
C13 0.461 3.593 0.541
H14 0.749 4.598 0.841
C15 0.221 -1.038 2.252
C16 1.934 2.936 2.414
C17 1.041 2.578 1.484
C18 -0.246 -0.634 -0.079
H19 0.816 3.435 -0.478
C20 -0.686 -1.055 -1.409
C21 -1.384 -2.557 -3.205
H22 0.228 -1.705 3.103
H23 -0.627 3.532 0.519
C24 -0.208 -1.500 1.017
O25 -1.576 -1.671 -4.018
H26 -0.808 -0.277 -2.154
H27 0.111 1.357 -0.754

Bonds of each atom but hydrogen, with their lengths:
N3: H2 1.002, H12 1.003, C21 1.364
C6: C10 1.398, H11 1.079, C15 1.391
C8: H5 1.083, C20 1.339, C21 1.485
C9: C10 1.397, C18 1.397, H27 1.081
C10: C6 1.398, C9 1.397, C17 1.482
C13: H14 1.088, C17 1.502, H19 1.091, H23 1.090
C15: C6 1.391, H22 1.081, C24 1.387
C16: H1 1.080, H4 1.082, C17 1.338
C17: C10 1.482, C13 1.502, C16 1.338
C18: C9 1.397, C20 1.463, C24 1.397
C20: C8 1.339, C18 1.463, H26 1.084
C21: N3 1.364, C8 1.485, O25 1.218
C24: H7 1.081, C15 1.387, C18 1.397
O25: C21 1.218

Double bonds: C8=C20, C16=C17, C21=O25
Aromatic bonds: C6:C10, C6:C15, C9:C10, C9:C18, C15:C24, C18:C24

SMILES: C=C(C)c1cccc(/C=C/C(N)=O)c1

Atoms in the order of the SMILES: C16, C17, C13, C10, C6, C15, C24, C18, C20, C8, C21, N3, O25, C9

---

atom x y z
H1 0.768 -2.381 2.454
Si2 -0.035 1.497 -2.440
C3 0.474 -1.232 0.134
H4 -0.497 2.522 -0.273
H5 1.509 -0.954 3.210
N6 -0.871 -0.729 0.133
H7 1.000 -0.905 -0.758
O8 -2.402 0.919 0.095
H9 -1.334 1.823 -3.053
H10 0.975 2.489 -2.852
C11 0.803 -1.287 2.457
C12 -1.248 0.575 -0.073
O13 1.261 -0.797 1.213
C14 -0.187 1.520 -0.565
H15 -0.188 -0.898 2.699
H16 0.782 1.310 -0.114
H17 0.408 -2.323 0.127
H18 0.395 0.159 -2.896
H19 -1.610 -1.307 0.499

Bonds of each atom but hydrogen, with their lengths:
Si2: H9 1.473, H10 1.474, C14 1.881, H18 1.478
C3: N6 1.436, H7 1.086, O13 1.405, H17 1.093
N6: C3 1.436, C12 1.373, H19 1.007
O8: C12 1.216
C11: H1 1.095, H5 1.085, O13 1.413, H15 1.092
C12: N6 1.373, O8 1.216, C14 1.504
O13: C3 1.405, C11 1.413
C14: Si2 1.881, H4 1.089, C12 1.504, H16 1.089

Double bond: O8=C12

SMILES: COCNC(=O)C[SiH3]

Atoms in the order of the SMILES: C11, O13, C3, N6, C12, O8, C14, Si2

---

atom x y z
H1 -2.066 -2.197 -2.652
C2 0.203 -1.845 -0.152
C3 0.288 -1.612 1.338
C4 1.368 -1.970 -0.913
H5 -0.570 3.710 1.606
C6 1.102 -0.411 1.752
H7 2.333 -1.898 -0.427
H8 -2.150 3.223 2.287
C9 1.300 -2.173 -2.285
H10 1.781 -0.564 2.583
H11 0.008 -2.414 -3.987
C12 0.757 2.493 -0.630
C13 -1.030 -1.933 -0.794
S14 -1.454 1.733 0.674
H15 -0.664 2.368 2.799
H16 -0.024 0.497 -0.607
H17 1.716 1.585 1.657
H18 -1.936 -1.812 -0.215
C19 0.203 1.286 0.113
C20 -1.102 -2.138 -2.169
O21 1.567 3.244 -0.145
H22 0.346 2.656 -1.635
O23 -2.085 2.430 -0.411
O24 -2.070 0.564 1.225
H25 -0.721 -1.507 1.739
C26 -1.164 2.880 1.982
H27 0.727 -2.495 1.806
H28 2.210 -2.268 -2.862
C29 1.069 0.824 1.239
C30 0.062 -2.257 -2.918

Bonds of each atom but hydrogen, with their lengths:
C2: C3 1.511, C4 1.397, C13 1.393
C3: C2 1.511, C6 1.509, H25 1.091, H27 1.092
C4: C2 1.397, H7 1.083, C9 1.389
C6: C3 1.509, H10 1.084, C29 1.338
C9: C4 1.389, H28 1.082, C30 1.393
C12: C19 1.522, O21 1.206, H22 1.098
C13: C2 1.393, H18 1.082, C20 1.392
S14: C19 1.806, O23 1.436, O24 1.432, C26 1.764
C19: C12 1.522, S14 1.806, H16 1.092, C29 1.494
C20: H1 1.080, C13 1.392, C30 1.389
O21: C12 1.206
O23: S14 1.436
O24: S14 1.432
C26: H5 1.088, H8 1.088, S14 1.764, H15 1.086
C29: C6 1.338, H17 1.083, C19 1.494
C30: C9 1.393, H11 1.082, C20 1.389

Double bonds: C6=C29, C12=O21, S14=O23, S14=O24
Aromatic bonds: C2:C4, C2:C13, C4:C9, C9:C30, C13:C20, C20:C30

SMILES: CS(=O)(=O)[C@@H](C=O)/C=C\Cc1ccccc1

Atoms in the order of the SMILES: C26, S14, O24, O23, C19, C12, O21, C29, C6, C3, C2, C4, C9, C30, C20, C13